# Spiral cut from copper, Cu48, calculated

Root-mean-square spreads of the atoms along three axes (Å): as cut 4.6 × 4.2 × 3.2, relaxed 2.8 × 2.3 × 1.7

Energy released: 45.2 eV, error not measured

As cut (Å):
Cu -7.16 -1.79 5.40
Cu -7.19 -0.01 3.62
Cu -7.15 1.79 5.40
Cu -5.40 -3.64 5.39
Cu -5.37 -1.80 3.59
Cu -5.37 -0.04 5.40
Cu -5.38 1.79 3.59
Cu -3.61 -7.18 7.17
Cu -3.59 -5.34 5.39
Cu -3.59 3.55 3.61
Cu -3.63 3.60 10.80
Cu -3.60 5.37 1.81
Cu -3.61 5.39 8.99
Cu -1.81 -7.22 5.39
Cu -1.81 5.39 3.56
Cu -1.78 5.37 10.76
Cu -0.00 -7.21 7.16
Cu 0.01 5.37 1.80
Cu -0.03 5.37 8.97
Cu -0.02 7.19 10.75
Cu 1.79 -7.17 5.39
Cu 1.81 -5.43 7.22
Cu 1.79 3.60 1.79
Cu 1.81 5.35 3.59
Cu 1.76 5.37 10.75
Cu 3.61 -7.20 7.18
Cu 3.56 -5.40 8.98
Cu 3.60 3.60 3.63
Cu 3.59 3.61 10.80
Cu 3.57 5.40 1.80
Cu 3.58 5.39 9.02
Cu 5.36 -5.39 7.22
Cu 5.39 -3.57 8.95
Cu 5.41 -1.81 0.04
Cu 5.36 -1.79 7.19
Cu 5.40 -0.03 1.77
Cu 5.39 0.02 9.00
Cu 5.38 1.81 -0.00
Cu 5.45 1.78 7.17
Cu 5.39 3.55 1.81
Cu 5.39 3.62 8.99
Cu 7.18 -3.57 7.20
Cu 7.20 -1.79 1.80
Cu 7.17 -1.75 8.97
Cu 7.21 0.00 -0.00
Cu 7.19 0.03 7.23
Cu 7.15 1.80 1.81
Cu 7.20 1.81 8.98

Relaxed (Å):
Cu (-3.22, -0.56, 6.17); Cu (-3.64, -0.80, 3.77); Cu (-2.49, 1.24, 4.61); Cu (-2.11, -2.41, 4.90); Cu (-1.27, -0.64, 3.52); Cu (-0.76, -0.65, 6.16); Cu (-2.59, 0.87, 2.21); Cu (-0.07, -1.79, 8.26); Cu (0.89, -0.01, 4.38); Cu (-0.42, 1.65, 3.17); Cu (-2.25, -2.50, 7.33); Cu (-2.34, 3.15, 3.03); Cu (-2.26, 1.55, 7.01); Cu (0.30, -2.38, 4.11); Cu (-1.76, 3.51, 5.39); Cu (-2.04, -0.37, 8.41); Cu (-0.24, -3.30, 6.30); Cu (-0.16, 4.02, 3.56); Cu (-0.20, 1.78, 5.88); Cu (-0.72, 3.31, 7.67); Cu (1.84, -3.94, 5.17); Cu (1.63, -1.68, 6.07); Cu (1.61, 2.42, 4.49); Cu (0.63, 4.29, 5.80); Cu (0.10, 0.82, 8.20); Cu (1.85, -3.34, 7.72); Cu (2.10, -0.87, 8.51); Cu (3.07, 3.98, 5.76); Cu (1.87, 0.66, 6.55); Cu (2.21, 4.55, 3.62); Cu (1.65, 2.83, 7.46); Cu (3.83, -2.96, 6.09); Cu (3.98, -2.45, 8.50); Cu (2.83, -1.90, 3.97); Cu (3.93, -0.63, 6.84); Cu (3.30, 0.41, 4.65); Cu (3.30, 1.26, 8.51); Cu (2.12, 1.08, 2.57); Cu (4.25, 1.94, 6.28); Cu (3.86, 2.63, 3.72); Cu (3.88, 3.61, 8.03); Cu (5.92, -2.05, 7.05); Cu (5.14, -1.28, 4.79); Cu (5.26, -0.36, 8.81); Cu (4.30, -0.23, 2.65); Cu (6.17, 0.32, 6.57); Cu (5.62, 1.08, 4.32); Cu (5.68, 1.99, 8.28)